Isomers (computed, isolated molecules, 298.15 K)

C8H10 (±0.8 kJ/mol)

{"isomer": "C#CC[C@@H]1C[C@H]1C=C", "relative_enthalpy_kj_per_mol": 0}
{"isomer": "C#CC[C@@H]1C[C@@H]1C=C", "relative_enthalpy_kj_per_mol": 2}

C9H11FN4O (±3 kJ/mol)

{"isomer": "Cc1nncn1Cc1coc(CN)c1F", "relative_enthalpy_kj_per_mol": 0}
{"isomer": "OCn1nnnc1C#C[C@@H]1CCC[C@@H]1F", "relative_enthalpy_kj_per_mol": 138}

C12H23N (±2 kJ/mol)

{"isomer": "CC(C)[C@@H]1C[C@@H]2CCC[C@H]2[C@H](N)C1", "relative_enthalpy_kj_per_mol": 0}
{"isomer": "CC(C)CN[C@H]1C[C@H]2CCC[C@H]2C1", "relative_enthalpy_kj_per_mol": 37}
{"isomer": "C1CCC[C@@H]2CCNCC[C@H]2CC1", "relative_enthalpy_kj_per_mol": 91}
{"isomer": "C=C[C@@H](CN)C[C@@H](C=C)C(C)(C)C", "relative_enthalpy_kj_per_mol": 150}

C16H26N4O3 (±1.4 kJ/mol)

{"isomer": "CO[C@@]1(C(=O)c2nc(CCO)n[nH]2)CNCC[C@@H]2CCCC[C@H]21", "relative_enthalpy_kj_per_mol": 0}
{"isomer": "CO[C@@]1(C(=O)c2nc(CCO)n[nH]2)CNCC[C@H]2CCCC[C@@H]21", "relative_enthalpy_kj_per_mol": 7}
{"isomer": "CO[C@@]1(C(=O)c2nc(CCO)n[nH]2)CNCC[C@@H]2CCCC[C@@H]21", "relative_enthalpy_kj_per_mol": 13}
{"isomer": "CO[C@@]1(C(=O)c2nc(CCO)n[nH]2)CNCC[C@H]2CCCC[C@H]21", "relative_enthalpy_kj_per_mol": 26}